Electron affinities of radicals (calculated, isolated molecules, 298.15 K, ±3 kJ/mol)

{"radical": "CN1C(C(C)(C)NO)CC([N]O)C1(Cl)NN", "anion": "CN1C(C(C)(C)NO)CC([N-]O)C1(Cl)NN", "electron_affinity_kj_per_mol": 103.9}
{"radical": "CN1C(C(C)(C)N[O])CC(NO)C1(Cl)NN", "anion": "CN1C(C(C)(C)N[O-])CC(NO)C1(Cl)NN", "electron_affinity_kj_per_mol": 131.5}
{"radical": "CN1CC1C[O]", "anion": "CN1CC1C[O-]", "electron_affinity_kj_per_mol": 182.4}
{"radical": "CN1CCC(C=CS(=O)(=O)c2ncc(F)[nH]2)(N[N]C(F)F)C(Cl)C1", "anion": "CN1CCC(C=CS(=O)(=O)c2ncc(F)[nH]2)(N[N-]C(F)F)C(Cl)C1", "electron_affinity_kj_per_mol": 209.7}
{"radical": "CN1C(CC[O])C(N)SC1(Cl)CC(C)(C)C", "anion": "CN1C(CC[O-])C(N)SC1(Cl)CC(C)(C)C", "electron_affinity_kj_per_mol": 241.9}
{"radical": "CN1CC(S(=O)(=O)[N]c2ccccc2)CCC1(C)C(F)(F)F", "anion": "CN1CC(S(=O)(=O)[N-]c2ccccc2)CCC1(C)C(F)(F)F", "electron_affinity_kj_per_mol": 295.1}
{"radical": "CN1CCC(C=CS(=O)(=O)C2=NC=C(F)[N]2)(NNC(F)F)C(Cl)C1", "anion": "CN1CCC(C=CS(=O)(=O)c2ncc(F)[n-]2)(NNC(F)F)C(Cl)C1", "electron_affinity_kj_per_mol": 389.8}